**Conformers of CO/C=C/CS (calculated, gas phase, atoms numbered as in the SMILES, hydrogens last, ±0.1 kcal/mol)**

conformer	shape	energy above the lowest (kcal/mol)
1	C1-O2-C3-C4 0°; C3-C4-C5-S6 117°; C4-C5-S6-H14 -57°	0.00
2	C1-O2-C3-C4 -1°; C3-C4-C5-S6 -112°; C4-C5-S6-H14 -165°	0.82
3	C1-O2-C3-C4 -1°; C3-C4-C5-S6 -114°; C4-C5-S6-H14 -64°	1.08
4	C1-O2-C3-C4 -1°; C3-C4-C5-S6 4°; C4-C5-S6-H14 65°	1.72
5	C1-O2-C3-C4 -168°; C3-C4-C5-S6 -117°; C4-C5-S6-H14 55°	2.36